# Conformers (computed, gas phase, atoms numbered as in the SMILES, hydrogens last, from a machine-learned potential, ±0.1 kcal/mol)

## CCC[C@H](C)S

conformer	shape	relative energy (kcal/mol)
1	C1-C2-C3-C4 179°; C2-C3-C4-C5 -172°; C3-C4-S6-H18 67°	0.00
2	C1-C2-C3-C4 177°; C2-C3-C4-C5 -174°; C3-C4-S6-H18 173°	0.13
3	C1-C2-C3-C4 60°; C2-C3-C4-C5 -176°; C3-C4-S6-H18 62°	0.25
4	C1-C2-C3-C4 -176°; C2-C3-C4-C5 -62°; C3-C4-S6-H18 63°	0.36
5	C1-C2-C3-C4 -59°; C2-C3-C4-C5 -58°; C3-C4-S6-H18 62°	0.61

18
CCC[C@H](C)S conformer 1, 0.00 kcal/mol
C 1.53 -2.15 0.08
C 0.28 -1.40 -0.33
C 0.33 0.07 0.06
C -0.88 0.89 -0.35
C -0.67 2.37 -0.10
S -2.42 0.31 0.44
H 2.42 -1.73 -0.38
H 1.48 -3.20 -0.20
H 1.67 -2.11 1.17
H -0.60 -1.86 0.12
H 0.15 -1.47 -1.42
H 1.22 0.53 -0.39
H 0.47 0.15 1.15
H -1.08 0.72 -1.41
H -0.51 2.56 0.96
H 0.21 2.72 -0.65
H -1.53 2.95 -0.42
H -2.07 0.65 1.69

18
CCC[C@H](C)S conformer 2, 0.13 kcal/mol
C 1.17 -1.72 1.72
C 0.00 -1.18 0.91
C 0.41 0.02 0.06
C -0.69 0.57 -0.83
C -0.16 1.67 -1.75
S -2.03 1.20 0.24
H 1.98 -2.04 1.06
H 0.87 -2.58 2.32
H 1.56 -0.96 2.39
H -0.81 -0.89 1.58
H -0.40 -1.96 0.26
H 1.24 -0.28 -0.59
H 0.78 0.82 0.70
H -1.11 -0.24 -1.43
H 0.25 2.48 -1.16
H 0.63 1.26 -2.38
H -0.94 2.07 -2.39
H -2.76 1.76 -0.73

18
CCC[C@H](C)S conformer 3, 0.25 kcal/mol
C 0.66 1.96 0.99
C 0.23 0.59 1.49
C -0.60 -0.19 0.48
C 0.09 -0.49 -0.85
C -0.86 -1.18 -1.82
S 1.63 -1.44 -0.64
H 1.38 1.88 0.17
H 1.15 2.53 1.78
H -0.19 2.54 0.63
H -0.37 0.71 2.40
H 1.10 0.01 1.77
H -1.51 0.38 0.25
H -0.92 -1.14 0.91
H 0.44 0.44 -1.30
H -1.19 -2.14 -1.41
H -1.74 -0.56 -1.98
H -0.38 -1.37 -2.78
H 1.06 -2.52 -0.08

18
CCC[C@H](C)S conformer 4, 0.36 kcal/mol
C 1.96 1.64 -0.17
C 0.61 1.01 -0.49
C 0.50 -0.39 0.10
C -0.79 -1.12 -0.28
C -2.05 -0.42 0.23
S -0.75 -2.86 0.27
H 2.04 2.64 -0.59
H 2.10 1.72 0.91
H 2.78 1.04 -0.56
H -0.19 1.64 -0.11
H 0.48 0.95 -1.57
H 1.34 -1.00 -0.23
H 0.56 -0.34 1.19
H -0.84 -1.21 -1.36
H -2.01 -0.32 1.31
H -2.13 0.58 -0.20
H -2.94 -0.98 -0.03
H -0.68 -2.59 1.58

## CCC[C@H](C)S(C)(=O)=O

conformer	shape	relative energy (kcal/mol)
1	C1-C2-C3-C4 -176°; C2-C3-C4-C5 -66°; C3-C4-S6-C7 64°	0.00
2	C1-C2-C3-C4 -175°; C2-C3-C4-C5 -66°; C3-C4-S6-C7 -173°	0.09
3	C1-C2-C3-C4 -59°; C2-C3-C4-C5 -61°; C3-C4-S6-C7 66°	0.29
4	C1-C2-C3-C4 -59°; C2-C3-C4-C5 -60°; C3-C4-S6-C7 -62°	0.32
5	C1-C2-C3-C4 -179°; C2-C3-C4-C5 56°; C3-C4-S6-C7 -163°	0.64

## COC(=O)[C@H](C)CC(C)(C)C

conformer	shape	relative energy (kcal/mol)
1	C1-O2-C3-O4 1°; O2-C3-C5-C6 -100°; C3-C5-C7-C8 -79°; C5-C7-C8-C9 -67°	0.00
2	C1-O2-C3-O4 -2°; O2-C3-C5-C6 69°; C3-C5-C7-C8 -66°; C5-C7-C8-C9 -54°	0.64
3	C1-O2-C3-O4 -1°; O2-C3-C5-C6 73°; C3-C5-C7-C8 -69°; C5-C7-C8-C9 63°	0.68
4	C1-O2-C3-O4 -2°; O2-C3-C5-C6 -81°; C3-C5-C7-C8 -139°; C5-C7-C8-C9 -175°	2.17

## COC(=O)[C@H](C)CC(F)(F)F

conformer	shape	relative energy (kcal/mol)
1	C1-O2-C3-O4 0°; O2-C3-C5-C6 -101°; C3-C5-C7-C8 -76°; C5-C7-C8-F9 176°	0.00
2	C1-O2-C3-O4 -2°; O2-C3-C5-C6 -76°; C3-C5-C7-C8 -169°; C5-C7-C8-F9 171°	0.67
3	C1-O2-C3-O4 -2°; O2-C3-C5-C6 75°; C3-C5-C7-C8 -68°; C5-C7-C8-F9 179°	0.87
4	C1-O2-C3-O4 1°; O2-C3-C5-C6 -146°; C3-C5-C7-C8 -170°; C5-C7-C8-F9 -69°	1.38
5	C1-O2-C3-O4 2°; O2-C3-C5-C6 178°; C3-C5-C7-C8 67°; C5-C7-C8-F9 -49°	1.55